**Geometry (calculated, isolated molecules, Å, at the energy minimum)**

COC(=O)COC(=O)CCCl, C6H9ClO4:

20
COC(=O)COC(=O)CCCl C6H9ClO4
O 1.0123 0.5931 -1.4937
C -1.1338 -0.4029 -1.0163
H -1.9539 -0.1555 -1.6842
C -0.4307 0.1710 1.1187
H 0.3784 1.9468 1.8728
O 0.2653 -1.1276 -2.7375
H 2.3361 -1.1814 -2.8598
H -1.3607 1.8162 2.1129
O -1.2164 0.4979 0.0724
C 1.4735 -1.0472 -3.5062
Cl -1.5675 -0.2119 4.1260
H 1.4082 -1.8467 -4.2340
H -1.2278 -1.4348 -0.6860
C 0.1796 -0.2322 -1.7492
C -0.1613 0.7205 3.5382
H 0.0017 1.5220 4.2505
O 0.1977 -0.8505 1.1843
C -0.4263 1.2622 2.1540
H 0.6854 0.0423 3.5360
H 1.5402 -0.0810 -3.9988

Rotational constants (GHz): 3.012, 0.362, 0.356

COC(=O)COC(=O)CF, C5H7FO4:

17
COC(=O)COC(=O)CF C5H7FO4
H -0.1270 -2.0149 -0.9577
C -0.1177 2.0740 -2.4085
C -0.6595 1.1226 -1.3715
C 0.3320 -0.7343 0.6895
H 0.9489 2.2079 -2.2305
F -0.7505 3.2807 -2.3210
H -0.2662 1.6552 -3.4025
O -0.0425 -1.5674 1.6634
H 0.4720 -0.3474 3.2609
H 1.7019 -1.5332 2.7889
O -1.4256 1.3899 -0.4939
H -1.5022 -1.0626 -0.3563
O 1.1656 0.1220 0.7949
H 0.2057 -2.0818 3.5967
C 0.6360 -1.3623 2.9109
O -0.1336 -0.1020 -1.5868
C -0.4373 -1.0464 -0.5764

Rotational constants (GHz): 3.534, 0.620, 0.595

COC(=O)COC(=O)CNC(C)=O, C7H11NO5:

24
COC(=O)COC(=O)CNC(C)=O C7H11NO5
H 0.9713 -2.1112 0.1318
C -4.1789 2.3265 -0.2450
C 2.8143 -2.1167 1.0759
H 1.6859 0.4203 1.1108
O 0.4322 1.4772 -0.9113
H -4.3455 1.3569 0.2155
H -4.0178 3.0702 0.5303
H -0.5994 2.8970 -1.8986
C 1.7156 -0.1502 0.1805
H -1.0476 1.2368 -2.3489
C -0.7751 1.8924 -1.5252
C 2.7195 -3.5995 1.3308
H 1.9620 -4.0859 0.7203
O -0.3641 -0.6262 -0.9299
C 0.4784 0.1705 -0.6073
H 2.5958 0.1902 -0.3655
H -5.0141 2.6027 -0.8768
N 1.7638 -1.5647 0.4207
H 3.6899 -4.0480 1.1400
O -3.0409 2.2670 -1.1171
O -1.7841 1.6746 0.6549
C -1.9014 1.9184 -0.5138
O 3.7615 -1.4445 1.4466
H 2.4786 -3.7536 2.3811

Rotational constants (GHz): 2.293, 0.287, 0.277

COC(=O)COC(=O)CO, C5H8O5:

18
COC(=O)COC(=O)CO C5H8O5
C 1.3382 0.0451 -0.2020
O -0.8378 0.3805 -1.1871
O -1.3533 -2.5608 2.6562
C -0.5921 -2.5681 1.4815
H 0.3084 3.7146 -2.2909
H -1.0797 3.0274 -1.4011
H -1.4395 -1.6371 2.9189
H -0.5579 2.2859 -2.9242
C 0.2598 0.8012 -0.9487
H 1.6596 0.6326 0.6550
O -0.2658 -0.2310 1.8671
O 0.8645 -1.2302 0.1948
C -0.2232 2.8070 -2.0319
H 0.2107 -3.3021 1.5543
O 0.7214 2.0008 -1.3128
H -1.2006 -2.8225 0.6093
H 2.1821 -0.1316 -0.8620
C 0.0051 -1.2116 1.2238

Rotational constants (GHz): 3.602, 0.629, 0.603